Conformers (calculated, gas phase, atoms numbered as in the SMILES, hydrogens last, machine-learned potential, ±0.4 kJ/mol)

CCC/C=C\CCc1ccccc1

conformer: shape | relative energy (kJ/mol)
- 1: C1-C2-C3-C4 63°; C2-C3-C4-C5 -138°; C4-C5-C6-C7 119°; C5-C6-C7-C8 -69°; C6-C7-C8-C9 -76° | 0.0
- 2: C1-C2-C3-C4 178°; C2-C3-C4-C5 128°; C4-C5-C6-C7 96°; C5-C6-C7-C8 -68°; C6-C7-C8-C9 96° | 0.5
- 3: C1-C2-C3-C4 69°; C2-C3-C4-C5 -114°; C4-C5-C6-C7 -97°; C5-C6-C7-C8 70°; C6-C7-C8-C9 83° | 0.6
- 4: C1-C2-C3-C4 -66°; C2-C3-C4-C5 110°; C4-C5-C6-C7 -117°; C5-C6-C7-C8 179°; C6-C7-C8-C9 83° | 3.0

C=C[C@@H](S/C=C/[SiH3])c1ccco1

- 1: C1-C2-C3-S4 -1°; C2-C3-S4-C5 70°; C3-S4-C5-C6 -168°; C2-C3-C8-C9 -22° | 0.0
- 2: C1-C2-C3-S4 -128°; C2-C3-S4-C5 58°; C3-S4-C5-C6 170°; C2-C3-C8-C9 115° | 0.2
- 3: C1-C2-C3-S4 -127°; C2-C3-S4-C5 57°; C3-S4-C5-C6 178°; C2-C3-C8-C9 114° | 0.4
- 4: C1-C2-C3-S4 115°; C2-C3-S4-C5 -63°; C3-S4-C5-C6 -174°; C2-C3-C8-C9 125° | 0.7
- 5: C1-C2-C3-S4 -126°; C2-C3-S4-C5 -169°; C3-S4-C5-C6 175°; C2-C3-C8-C9 118° | 3.1

C=C[C@@H](S/C=C\[SiH3])c1ccco1

- 1: C1-C2-C3-S4 0°; C2-C3-S4-C5 70°; C3-S4-C5-C6 -153°; C2-C3-C8-C9 -22° | 0.0
- 2: C1-C2-C3-S4 114°; C2-C3-S4-C5 -65°; C3-S4-C5-C6 -151°; C2-C3-C8-C9 -10° | 1.3
- 3: C1-C2-C3-S4 108°; C2-C3-S4-C5 173°; C3-S4-C5-C6 151°; C2-C3-C8-C9 127° | 2.0
- 4: C1-C2-C3-S4 -129°; C2-C3-S4-C5 56°; C3-S4-C5-C6 178°; C2-C3-C8-C9 116° | 2.1
- 5: C1-C2-C3-S4 115°; C2-C3-S4-C5 -63°; C3-S4-C5-C6 176°; C2-C3-C8-C9 128° | 2.6

CC(C)(C)[C@@]1(C#N)CCC[C@@H]2CCC[C@@H]2C1

- 1: C1-C2-C5-C6 -66° | 0.0
- 2: C1-C2-C5-C6 173° | 6.9
- 3: C1-C2-C5-C6 -68° | 10.1
- 4: C1-C2-C5-C6 -171° | 15.3
- 5: C1-C2-C5-C6 52° | 16.3

CC(C)(C)[C@@]1(C#N)CCC[C@@H]2CCC[C@H]2C1

- 1: C1-C2-C5-C6 -51° | 0.0
- 2: C1-C2-C5-C6 172° | 7.5

CC(C)(C)[C@@]1(C#N)CCC[C@H]2CCC[C@@H]2C1

- 1: C1-C2-C5-C6 171° | 0.0
- 2: C1-C2-C5-C6 -172° | 0.4
- 3: C1-C2-C5-C6 -78° | 23.7
- 4: C1-C2-C5-C6 -55° | 26.7